## Computed conformers (isolated molecules, atoms numbered as in the SMILES, hydrogens last, ±0.4 kJ/mol)

### C=C[C@@H](OC(=O)CC(C)C)[Si](C)(C)C

| conformer | shape | energy above the lowest (kJ/mol) |
| --- | --- | --- |
| 1 | C1-C2-C3-O4 -8°; C2-C3-O4-C5 -135°; C3-O4-C5-O6 -2°; O4-C5-C7-C8 153°; C5-C7-C8-C9 172° | 0.00 |
| 2 | C1-C2-C3-O4 -8°; C2-C3-O4-C5 -138°; C3-O4-C5-O6 2°; O4-C5-C7-C8 -163°; C5-C7-C8-C9 67° | 1.13 |
| 3 | C1-C2-C3-O4 -8°; C2-C3-O4-C5 -135°; C3-O4-C5-O6 -2°; O4-C5-C7-C8 -62°; C5-C7-C8-C9 -57° | 1.39 |
| 4 | C1-C2-C3-O4 134°; C2-C3-O4-C5 -91°; C3-O4-C5-O6 -4°; O4-C5-C7-C8 146°; C5-C7-C8-C9 172° | 3.39 |
| 5 | C1-C2-C3-O4 141°; C2-C3-O4-C5 -140°; C3-O4-C5-O6 -1°; O4-C5-C7-C8 84°; C5-C7-C8-C9 66° | 3.74 |

### O=C(CO)/N=C/[C@@H]1CO1

| conformer | shape | energy above the lowest (kJ/mol) |
| --- | --- | --- |
| 1 | O1-C2-C3-O4 6°; C2-C3-O4-H12 -7°; O1-C2-N5-C6 -46°; N5-C6-C7-C8 -146°; hydrogen bond O4-H···O1 2.08 Å | 0.00 |
| 2 | O1-C2-C3-O4 -7°; C2-C3-O4-H12 8°; O1-C2-N5-C6 46°; N5-C6-C7-C8 -143°; hydrogen bond O4-H···O1 2.08 Å | 1.45 |
| 3 | O1-C2-C3-O4 -160°; C2-C3-O4-H12 -46°; O1-C2-N5-C6 44°; N5-C6-C7-C8 -143° | 11.15 |

16
O=C(CO)/N=C/[C@@H]1CO1 conformer 1, 0.00 kJ/mol
O -0.809 1.715 1.180
C 0.205 1.056 1.130
C 1.197 1.036 2.261
O 0.718 1.742 3.369
N 0.602 0.305 0.005
C -0.301 -0.409 -0.538
C -0.021 -1.183 -1.756
C -1.095 -1.359 -2.742
O -0.745 -2.413 -1.858
H 2.129 1.465 1.883
H 1.404 -0.004 2.525
H -0.101 2.166 3.085
H -1.313 -0.482 -0.132
H 1.011 -1.216 -2.077
H -2.062 -0.907 -2.559
H -0.820 -1.511 -3.777

16
O=C(CO)/N=C/[C@@H]1CO1 conformer 2, 1.45 kJ/mol
O 1.641 1.008 -1.377
C 1.471 0.602 -0.251
C 2.617 0.118 0.597
O 3.805 0.067 -0.138
N 0.225 0.600 0.408
C -0.765 0.175 -0.270
C -2.117 0.151 0.308
C -3.018 -0.959 -0.030
O -3.170 0.311 -0.647
H 2.699 0.796 1.452
H 2.366 -0.869 0.993
H 3.611 0.484 -0.987
H -0.663 -0.187 -1.296
H -2.246 0.677 1.244
H -3.790 -1.226 0.678
H -2.666 -1.748 -0.683

16
O=C(CO)/N=C/[C@@H]1CO1 conformer 3, 11.15 kJ/mol
O -0.848 -1.805 -1.671
C -0.689 -1.597 -0.494
C -1.425 -2.354 0.589
O -1.451 -1.682 1.825
N 0.286 -0.698 0.018
C 0.388 0.417 -0.587
C 1.383 1.416 -0.168
C 1.026 2.840 -0.223
O 1.854 2.262 -1.221
H -2.451 -2.501 0.264
H -0.953 -3.339 0.666
H -0.559 -1.366 1.997
H -0.252 0.682 -1.432
H 2.132 1.081 0.537
H 1.523 3.519 0.456
H 0.036 3.125 -0.556